**Conformers (calculated, gas phase, atoms numbered as in the SMILES, hydrogens last, ±0.004 eV)**

Nc1ccc(CC=O)cc1:

| conformer | shape | relative energy (eV) |
| --- | --- | --- |
| 1 | H11-N1-C2-C3 157°; C4-C5-C6-C7 -74°; C5-C6-C7-O8 121° | 0.000 |
| 2 | H11-N1-C2-C3 27°; C4-C5-C6-C7 -88°; C5-C6-C7-O8 0° | 0.045 |

O=C(Br)Cc1ccc(F)cc1:

| conformer | shape | relative energy (eV) |
| --- | --- | --- |
| 1 | O1-C2-C4-C5 -105°; C2-C4-C5-C6 -107° | 0.000 |
| 2 | O1-C2-C4-C5 -1°; C2-C4-C5-C6 89° | 0.013 |
| 3 | O1-C2-C4-C5 5°; C2-C4-C5-C6 110° | 0.015 |

O=C(Br)Cc1ccccc1:

| conformer | shape | relative energy (eV) |
| --- | --- | --- |
| 1 | O1-C2-C4-C5 -103°; C2-C4-C5-C6 73° | 0.000 |
| 2 | O1-C2-C4-C5 1°; C2-C4-C5-C6 -86° | 0.013 |

O=C(CBr)C(F)F:

| conformer | shape | relative energy (eV) |
| --- | --- | --- |
| 1 | O1-C2-C3-Br4 0°; O1-C2-C5-F6 -121° | 0.000 |
| 2 | O1-C2-C3-Br4 -114°; O1-C2-C5-F6 -27° | 0.006 |

O=C(CBr)[C@H]1CO1:

| conformer | shape | relative energy (eV) |
| --- | --- | --- |
| 1 | O1-C2-C3-Br4 -88°; O1-C2-C5-C6 143° | 0.000 |
| 2 | O1-C2-C3-Br4 113°; O1-C2-C5-C6 53° | 0.118 |

O=C(CC(F)(F)F)c1ccc(C(F)(F)F)cc1:

| conformer | shape | relative energy (eV) |
| --- | --- | --- |
| 1 | O1-C2-C3-C4 -93°; C2-C3-C4-F5 178°; O1-C2-C8-C9 1°; C10-C11-C12-F13 82° | 0.000 |
| 2 | O1-C2-C3-C4 -1°; C2-C3-C4-F5 -61°; O1-C2-C8-C9 -180°; C10-C11-C12-F13 -154° | 0.002 |
| 3 | O1-C2-C3-C4 -96°; C2-C3-C4-F5 -66°; O1-C2-C8-C9 -176°; C10-C11-C12-F13 -57° | 0.003 |